Calculated bond strengths of CS(=O)CC=N (isolated molecules, 298.15 K, ±0.4 kcal/mol):

bond: radicals formed | bond dissociation enthalpy (kcal/mol)
C-H: [CH2]S(=O)CC=N + hydrogen atom, [H] | 101.6
C-H: CS(=O)C[C]=N + hydrogen atom, [H] | 95.5
C-H: CS(=O)[CH]C=N + hydrogen atom, [H] | 90.9
N-H: CS(=O)CC=[N] + hydrogen atom, [H] | 90.2
C-C: [CH2]S(C)=O + [CH]=N | 88.8
C-S: methyl radical, [CH3] + N=CC[S]=O | 55.1
C-S: C[S]=O + [CH2]C=N | 43.4